Calculated proton affinities (isolated molecules, 298.15 K, ±0.5 kcal/mol)

**C#CC1CCC(C=O)C1**

ion formed	atom	proton affinity (kcal/mol)
C#CC1CCC(C=[OH+])C1	O	199.3

**C#CC1CCC(CN)C1**

ion formed	atom	proton affinity (kcal/mol)
C#CC1CCC(C[NH3+])C1	N	227.7